**Conformers, computed (isolated molecules, atoms numbered as in the SMILES, hydrogens last, machine-learned potential, ±0.4 kJ/mol)**

**COCN(Cc1ccccc1)C(=O)O**

conformer: shape, energy above the lowest (kJ/mol)
1: C1-O2-C3-N4 -70°; O2-C3-N4-C5 -70°; C3-N4-C5-C6 -77°; N4-C5-C6-C7 108°; C3-N4-C12-O13 176°, 0.00
2: C1-O2-C3-N4 -66°; O2-C3-N4-C5 -64°; C3-N4-C5-C6 90°; N4-C5-C6-C7 -97°; C3-N4-C12-O13 -179°, 0.73
3: C1-O2-C3-N4 -70°; O2-C3-N4-C5 -71°; C3-N4-C5-C6 -75°; N4-C5-C6-C7 -67°; C3-N4-C12-O13 -3°, 1.13
4: C1-O2-C3-N4 -66°; O2-C3-N4-C5 -67°; C3-N4-C5-C6 90°; N4-C5-C6-C7 89°; C3-N4-C12-O13 0°, 2.77

**COCN(F)C(=O)O**

1: C1-O2-C3-N4 70°; O2-C3-N4-F5 80°; C3-N4-C6-O7 38°; N4-C6-O8-H14 -175°, 0.00
2: C1-O2-C3-N4 -81°; O2-C3-N4-F5 69°; C3-N4-C6-O7 -41°; N4-C6-O8-H14 175°, 0.36
3: C1-O2-C3-N4 78°; O2-C3-N4-F5 -74°; C3-N4-C6-O7 -134°; N4-C6-O8-H14 178°, 0.68
4: C1-O2-C3-N4 -71°; O2-C3-N4-F5 -79°; C3-N4-C6-O7 -44°; N4-C6-O8-H14 -6°, 0.90
5: C1-O2-C3-N4 178°; O2-C3-N4-F5 65°; C3-N4-C6-O7 -40°; N4-C6-O8-H14 175°, 3.56

**COCN(NC(C)=O)C(=O)O**

1: C1-O2-C3-N4 -73°; O2-C3-N4-N5 -79°; C3-N4-N5-C6 -87°; N4-N5-C6-C7 -175°; C3-N4-C9-O10 -11°, 0.00
2: C1-O2-C3-N4 -73°; O2-C3-N4-N5 -64°; C3-N4-N5-C6 -98°; N4-N5-C6-C7 -9°; C3-N4-C9-O10 8°, 4.00
3: C1-O2-C3-N4 -75°; O2-C3-N4-N5 -57°; C3-N4-N5-C6 -88°; N4-N5-C6-C7 -24°; C3-N4-C9-O10 19°, 6.84
4: C1-O2-C3-N4 177°; O2-C3-N4-N5 -82°; C3-N4-N5-C6 -101°; N4-N5-C6-C7 -167°; C3-N4-C9-O10 -176°, 7.48
5: C1-O2-C3-N4 178°; O2-C3-N4-N5 -68°; C3-N4-N5-C6 -123°; N4-N5-C6-C7 14°; C3-N4-C9-O10 17°, 7.56

**COCN(O)C(=O)O**

1: C1-O2-C3-N4 -80°; O2-C3-N4-O5 -51°; C3-N4-O5-H14 41°; C3-N4-C6-O7 31°; N4-C6-O8-H15 4°; hydrogen bond O5-H···O2 2.16 Å; hydrogen bond O8-H···O5 1.94 Å, 0.00
2: C1-O2-C3-N4 78°; O2-C3-N4-O5 -78°; C3-N4-O5-H14 151°; C3-N4-C6-O7 -150°; N4-C6-O8-H15 178°; hydrogen bond O5-H···O7 1.96 Å, 1.71
3: C1-O2-C3-N4 -76°; O2-C3-N4-O5 -61°; C3-N4-O5-H14 61°; C3-N4-C6-O7 21°; N4-C6-O8-H15 -176°, 3.77
4: C1-O2-C3-N4 -66°; O2-C3-N4-O5 94°; C3-N4-O5-H14 158°; C3-N4-C6-O7 -159°; N4-C6-O8-H15 178°; hydrogen bond O5-H···O7 1.96 Å, 4.14
5: C1-O2-C3-N4 177°; O2-C3-N4-O5 -74°; C3-N4-O5-H14 139°; C3-N4-C6-O7 -146°; N4-C6-O8-H15 179°; hydrogen bond O5-H···O7 1.98 Å, 6.40

**COCN(OC(F)(F)F)C(=O)O**

1: C1-O2-C3-N4 -67°; O2-C3-N4-O5 -54°; C3-N4-O5-C6 -107°; N4-O5-C6-F7 180°; C3-N4-C10-O11 27°, 0.00
2: C1-O2-C3-N4 -80°; O2-C3-N4-O5 70°; C3-N4-O5-C6 111°; N4-O5-C6-F7 60°; C3-N4-C10-O11 -32°, 2.31
3: C1-O2-C3-N4 -177°; O2-C3-N4-O5 -65°; C3-N4-O5-C6 -113°; N4-O5-C6-F7 -180°; C3-N4-C10-O11 32°, 4.38
4: C1-O2-C3-N4 -179°; O2-C3-N4-O5 68°; C3-N4-O5-C6 115°; N4-O5-C6-F7 179°; C3-N4-C10-O11 146°, 6.74

**COCN(SC)C(=O)O**

1: C1-O2-C3-N4 71°; O2-C3-N4-S5 74°; C3-N4-S5-C6 -90°; C3-N4-C7-O8 -5°; N4-C7-O9-H18 178°, 0.00
2: C1-O2-C3-N4 71°; O2-C3-N4-S5 72°; C3-N4-S5-C6 -93°; C3-N4-C7-O8 168°; N4-C7-O9-H18 -179°, 4.58
3: C1-O2-C3-N4 178°; O2-C3-N4-S5 77°; C3-N4-S5-C6 -89°; C3-N4-C7-O8 -9°; N4-C7-O9-H18 178°, 6.31
4: C1-O2-C3-N4 -70°; O2-C3-N4-S5 -69°; C3-N4-S5-C6 -110°; C3-N4-C7-O8 178°; N4-C7-O9-H18 178°, 8.13
5: C1-O2-C3-N4 175°; O2-C3-N4-S5 74°; C3-N4-S5-C6 -84°; C3-N4-C7-O8 -5°; N4-C7-O9-H18 1°, 8.20